## Calculated conformers (gas phase, atoms numbered as in the SMILES, hydrogens last, ±0.1 kcal/mol)

### O=C([SiH3])C(=O)c1cccs1

| conformer | shape | relative energy (kcal/mol) |
| --- | --- | --- |
| 1 | O1-C2-C4-O5 -180°; C2-C4-C6-C7 0° | 0.00 |
| 2 | O1-C2-C4-O5 -179°; C2-C4-C6-C7 -180° | 0.24 |

### O=S(=O)(N[C@@H]1CCN1)c1cc[nH]c1

| conformer | shape | relative energy (kcal/mol) |
| --- | --- | --- |
| 1 | O1-S2-N4-C5 -51°; S2-N4-C5-C6 -90°; O1-S2-C9-C10 28° | 0.00 |
| 2 | O1-S2-N4-C5 164°; S2-N4-C5-C6 -89°; O1-S2-C9-C10 44° | 2.83 |
| 3 | O1-S2-N4-C5 91°; S2-N4-C5-C6 -74°; O1-S2-C9-C10 -26° | 2.88 |

### N#C[C@@]1(NC(=O)C2CCCCCC2)NCO[C@@H]2CCCC[C@@H]21

| conformer | shape | relative energy (kcal/mol) |
| --- | --- | --- |
| 1 | C2-C3-N4-C5 68°; C3-N4-C5-O6 -6°; N4-C5-C7-C8 168°; hydrogen bond N14-H···O6 2.18 Å | 0.00 |
| 2 | C2-C3-N4-C5 65°; C3-N4-C5-O6 -5°; N4-C5-C7-C8 -24°; hydrogen bond N14-H···O6 2.20 Å | 1.32 |
| 3 | C2-C3-N4-C5 -51°; C3-N4-C5-O6 167°; N4-C5-C7-C8 134°; C2 on C3 axial; N4 on C3 equatorial; C18 on C17 equatorial; C21 on C22 axial; O16 on C17 axial; C3 on C22 equatorial | 1.33 |
| 4 | C2-C3-N4-C5 45°; C3-N4-C5-O6 11°; N4-C5-C7-C8 78°; C2 on C3 axial; N4 on C3 equatorial; C18 on C17 equatorial; C21 on C22 axial; O16 on C17 axial; C3 on C22 equatorial | 1.43 |
| 5 | C2-C3-N4-C5 154°; C3-N4-C5-O6 13°; N4-C5-C7-C8 -140°; hydrogen bond N14-H···O6 2.04 Å | 1.49 |

### N#C[C@@]1(NC(=O)C2CCCCCC2)NCO[C@H]2CCCC[C@@H]21

| conformer | shape | relative energy (kcal/mol) |
| --- | --- | --- |
| 1 | C2-C3-N4-C5 172°; C3-N4-C5-O6 2°; N4-C5-C7-C8 -91°; hydrogen bond N14-H···O6 2.16 Å | 0.00 |
| 2 | C2-C3-N4-C5 59°; C3-N4-C5-O6 12°; N4-C5-C7-C8 77°; hydrogen bond N14-H···O6 2.21 Å | 0.56 |
| 3 | C2-C3-N4-C5 170°; C3-N4-C5-O6 3°; N4-C5-C7-C8 73°; hydrogen bond N14-H···O6 2.15 Å | 0.84 |
| 4 | C2-C3-N4-C5 170°; C3-N4-C5-O6 2°; N4-C5-C7-C8 70°; hydrogen bond N14-H···O6 2.14 Å | 0.87 |
| 5 | C2-C3-N4-C5 69°; C3-N4-C5-O6 -2°; N4-C5-C7-C8 -130°; hydrogen bond N14-H···O6 2.16 Å | 2.25 |